# Bond dissociation enthalpies (calculated, gas phase, 298.15 K, some bonds left out, ±2 kJ/mol)

## O=[N+]([O-])CCCCC(F)(F)F

| bond | radicals formed | bond dissociation enthalpy (kJ/mol) |
| --- | --- | --- |
| C-C | [CH2][N+](=O)[O-] + [CH2]CCC(F)(F)F | 377.9 |
| C-C | [CH2]C[N+](=O)[O-] + [CH2]CC(F)(F)F | 380.8 |
| C-C | [CH2]CC[N+](=O)[O-] + [CH2]C(F)(F)F | 388.0 |
| C-C | [CH2]CCC[N+](=O)[O-] + F[C](F)F | 422.3 |
| C-F | O=[N+]([O-])CCCC[C](F)F + [F] | 533.2 |
| C-H | O=[N+]([O-])[CH]CCCC(F)(F)F + [H] | 405.7 |
| C-H | O=[N+]([O-])C[CH]CCC(F)(F)F + [H] | 417.1 |
| C-H | O=[N+]([O-])CC[CH]CC(F)(F)F + [H] | 417.0 |
| C-H | O=[N+]([O-])CCC[CH]C(F)(F)F + [H] | 425.0 |
| C-N | O=[N+][O-] + [CH2]CCCC(F)(F)F | 257.1 |

## CS(=O)C(N)C(=O)O

| bond | radicals formed | bond dissociation enthalpy (kJ/mol) |
| --- | --- | --- |
| C-S | [CH3] + NC([S]=O)C(=O)O | 246.4 |
| C-S | C[S]=O + N[CH]C(=O)O | 157.8 |
| C-N | CS(=O)[CH]C(=O)O + [NH2] | 362.5 |
| C-C | CS(=O)[CH]N + O=[C]O | 356.3 |
| C-O | CS(=O)C(N)[C]=O + [OH] | 474.2 |
| C-H | [CH2]S(=O)C(N)C(=O)O + [H] | 426.7 |
| C-H | CS(=O)[C](N)C(=O)O + [H] | 344.9 |
| N-H | CS(=O)C([NH])C(=O)O + [H] | 429.9 |

## O=C(Cc1ccccc1)Nc1cccc(S)c1

| bond | radicals formed | bond dissociation enthalpy (kJ/mol) |
| --- | --- | --- |
| C-C | O=[C]Nc1cccc(S)c1 + [CH2]c1ccccc1 | 321.7 |
| C-C | [CH2]C(=O)Nc1cccc(S)c1 + [c]1ccccc1 | 419.1 |
| C-N | O=[C]Cc1ccccc1 + [NH]c1cccc(S)c1 | 359.6 |
| C-N | [NH]C(=O)Cc1ccccc1 + Sc1c[c]ccc1 | 468.6 |
| C-S | O=C(Cc1ccccc1)Nc1c[c]ccc1 + [SH] | 368.4 |
| C-H | O=C([CH]c1ccccc1)Nc1cccc(S)c1 + [H] | 372.3 |
| C-H | O=C(Cc1[c]cccc1)Nc1cccc(S)c1 + [H] | 472.2 |
| C-H | O=C(Cc1c[c]ccc1)Nc1cccc(S)c1 + [H] | 472.0 |
| C-H | O=C(Cc1cc[c]cc1)Nc1cccc(S)c1 + [H] | 473.1 |
| N-H | O=C(Cc1ccccc1)[N]c1cccc(S)c1 + [H] | 403.0 |
| C-H | O=C(Cc1ccccc1)Nc1[c]ccc(S)c1 + [H] | 476.9 |
| C-H | O=C(Cc1ccccc1)Nc1c[c]cc(S)c1 + [H] | 472.1 |
| C-H | O=C(Cc1ccccc1)Nc1cc[c]c(S)c1 + [H] | 476.8 |
| S-H | O=C(Cc1ccccc1)Nc1cccc([S])c1 + [H] | 337.7 |
| C-H | O=C(Cc1ccccc1)Nc1[c]c(S)ccc1 + [H] | 473.2 |

## CC(=O)CCC(=O)O

| bond | radicals formed | bond dissociation enthalpy (kJ/mol) |
| --- | --- | --- |
| C-C | [CH3] + O=[C]CCC(=O)O | 360.2 |
| C-C | C[C]=O + [CH2]CC(=O)O | 356.1 |
| C-C | [CH2]C(C)=O + [CH2]C(=O)O | 343.6 |
| C-C | [CH2]CC(C)=O + O=[C]O | 394.7 |
| C-O | CC(=O)CC[C]=O + [OH] | 461.3 |
| C-H | [CH2]C(=O)CCC(=O)O + [H] | 404.7 |
| C-H | CC(=O)[CH]CC(=O)O + [H] | 392.4 |
| C-H | CC(=O)C[CH]C(=O)O + [H] | 400.5 |
| O-H | CC(=O)CCC([O])=O + [H] | 462.2 |

## C#CCOP(=O)(OC)OC

| bond | radicals formed | bond dissociation enthalpy (kJ/mol) |
| --- | --- | --- |
| C-C | [C]#C + [CH2]OP(=O)(OC)OC | 507.8 |
| C-O | C#C[CH2] + COP([O])(=O)OC | 321.1 |
| O-P | C#CC[O] + CO[P](=O)OC | 470.5 |
| O-P | C#CCO[P](=O)OC + C[O] | 471.0 |
| C-O | C#CCOP([O])(=O)OC + [CH3] | 379.0 |
| C-H | [C]#CCOP(=O)(OC)OC + [H] | 559.9 |
| C-H | C#C[CH]OP(=O)(OC)OC + [H] | 366.3 |
| C-H | C#CCOP(=O)(O[CH2])OC + [H] | 418.3 |

## CC(C)C(CCN)CCC(=O)O

| bond | radicals formed | bond dissociation enthalpy (kJ/mol) |
| --- | --- | --- |
| C-C | [CH3] + C[CH]C(CCN)CCC(=O)O | 360.3 |
| C-C | C[CH]C + NCC[CH]CCC(=O)O | 341.8 |
| C-C | CC(C)[CH]CCC(=O)O + [CH2]CN | 356.5 |
| C-C | [CH2]C(CCC(=O)O)C(C)C + [CH2]N | 332.8 |
| C-N | [CH2]CC(CCC(=O)O)C(C)C + [NH2] | 355.8 |
| C-C | CC(C)[CH]CCN + [CH2]CC(=O)O | 357.1 |
| C-C | [CH2]C(CCN)C(C)C + [CH2]C(=O)O | 352.6 |
| C-C | [CH2]CC(CCN)C(C)C + O=[C]O | 387.6 |
| C-O | CC(C)C(CCN)CC[C]=O + [OH] | 457.2 |
| C-H | [CH2]C(C)C(CCN)CCC(=O)O + [H] | 424.6 |
| C-H | C[C](C)C(CCN)CCC(=O)O + [H] | 391.7 |
| C-H | CC(C)[C](CCN)CCC(=O)O + [H] | 401.8 |
| C-H | CC(C)C([CH]CN)CCC(=O)O + [H] | 407.5 |
| C-H | CC(C)C(C[CH]N)CCC(=O)O + [H] | 380.9 |
| N-H | CC(C)C(CC[NH])CCC(=O)O + [H] | 413.5 |
| C-H | CC(C)C([CH]CC(=O)O)CCN + [H] | 409.0 |
| C-H | CC(C)C(C[CH]C(=O)O)CCN + [H] | 385.6 |
| O-H | CC(C)C(CCN)CCC([O])=O + [H] | 455.8 |